**Vibrations of NC(=O)C/C=C\CC1CC1, C8H13NO (calculated, gas phase, harmonic)**

Vibrational wavenumbers, cm⁻¹: 26, 34, 56, 86, 149, 224, 253, 277, 351, 369, 427, 496, 509, 570, 593, 682, 726, 786, 816, 845, 884, 894, 946, 952, 992, 1011, 1019, 1049, 1078, 1080, 1103, 1140, 1158, 1204, 1226, 1230, 1265, 1297, 1304, 1317, 1367, 1419, 1445, 1472, 1475, 1490, 1521, 1618, 1708, 1765, 3026, 3068, 3084, 3119, 3134, 3139, 3146, 3155, 3159, 3226, 3240, 3599, 3739
Zero-point energy: 125.1 kcal/mol
Entropy at 298.15 K (vibrations below 60 cm^-1 counted as 60): 435.0 J/(mol K)
Rotational constants (GHz): 2.187, 0.730, 0.617